## Calculated conformers (isolated molecules, atoms numbered as in the SMILES, hydrogens last, ±0.004 eV)

### CC[C@]1(P(C)C)CC[C@H](C(=O)[C@@H]2N[C@H]3CCC[C@@H]23)[C@H]([Si](C)(C)C)C1

conformer,shape,ΔE (eV)
1,C1-C2-C3-P4 -67°; C2-C3-P4-C5 -26°; C8-C9-C10-O11 -107°; C9-C10-C12-N13 6°; C9-C19-Si20-C21 -99°; C2 on C3 equatorial; P4 on C3 axial; C10 on C9 axial; Si20 on C19 equatorial,0.000
2,C1-C2-C3-P4 163°; C2-C3-P4-C5 150°; C8-C9-C10-O11 -121°; C9-C10-C12-N13 179°; C9-C19-Si20-C21 138°; C2 on C3 equatorial; P4 on C3 axial; C10 on C9 axial; Si20 on C19 equatorial,0.003
3,C1-C2-C3-P4 -66°; C2-C3-P4-C5 77°; C8-C9-C10-O11 -90°; C9-C10-C12-N13 -171°; C9-C19-Si20-C21 55°; C2 on C3 equatorial; P4 on C3 axial; C10 on C9 axial; Si20 on C19 equatorial,0.053
4,C1-C2-C3-P4 49°; C2-C3-P4-C5 160°; C8-C9-C10-O11 132°; C9-C10-C12-N13 -167°; C9-C19-Si20-C21 169°,0.058
5,C1-C2-C3-P4 66°; C2-C3-P4-C5 28°; C8-C9-C10-O11 -122°; C9-C10-C12-N13 176°; C9-C19-Si20-C21 -105°; C2 on C3 equatorial; P4 on C3 axial; C10 on C9 axial; Si20 on C19 equatorial,0.069

### CP(C)/C=C(\CCO)C1CC1

conformer,shape,ΔE (eV)
1,C1-P2-C4-C5 112°; C4-C5-C6-C7 -100°; C5-C6-C7-O8 59°; C6-C7-O8-H23 -51°; C4-C5-C9-C10 -20°,0.000
2,C1-P2-C4-C5 117°; C4-C5-C6-C7 -97°; C5-C6-C7-O8 -67°; C6-C7-O8-H23 57°; C4-C5-C9-C10 -7°,0.032
3,C1-P2-C4-C5 139°; C4-C5-C6-C7 91°; C5-C6-C7-O8 178°; C6-C7-O8-H23 63°; C4-C5-C9-C10 -14°,0.040
4,C1-P2-C4-C5 136°; C4-C5-C6-C7 98°; C5-C6-C7-O8 174°; C6-C7-O8-H23 177°; C4-C5-C9-C10 -12°,0.071
5,C1-P2-C4-C5 118°; C4-C5-C6-C7 -91°; C5-C6-C7-O8 -63°; C6-C7-O8-H23 -69°; C4-C5-C9-C10 -95°,0.071

### O/N=C(/Cc1ccco1)c1cccs1

conformer,shape,ΔE (eV)
1,H15-O1-N2-C3 179°; N2-C3-C4-C5 -111°; C3-C4-C5-C6 48°; N2-C3-C10-C11 180°,0.000
2,H15-O1-N2-C3 -179°; N2-C3-C4-C5 109°; C3-C4-C5-C6 -32°; N2-C3-C10-C11 -2°,0.059
3,H15-O1-N2-C3 178°; N2-C3-C4-C5 -110°; C3-C4-C5-C6 -118°; N2-C3-C10-C11 15°,0.077
4,H15-O1-N2-C3 -180°; N2-C3-C4-C5 -114°; C3-C4-C5-C6 -134°; N2-C3-C10-C11 1°,0.080

### O/N=C(\Cc1ccco1)c1cccs1

conformer,shape,ΔE (eV)
1,H15-O1-N2-C3 -179°; N2-C3-C4-C5 -95°; C3-C4-C5-C6 6°; N2-C3-C10-C11 173°,0.000
2,H15-O1-N2-C3 179°; N2-C3-C4-C5 96°; C3-C4-C5-C6 -3°; N2-C3-C10-C11 -175°,0.000
3,H15-O1-N2-C3 -179°; N2-C3-C4-C5 -97°; C3-C4-C5-C6 22°; N2-C3-C10-C11 173°,0.003
4,H15-O1-N2-C3 -178°; N2-C3-C4-C5 -100°; C3-C4-C5-C6 52°; N2-C3-C10-C11 174°,0.007
5,H15-O1-N2-C3 179°; N2-C3-C4-C5 -111°; C3-C4-C5-C6 -130°; N2-C3-C10-C11 -179°,0.026

### N[C@H]1CCC[C@H](C(F)(F)F)N1

conformer,shape,ΔE (eV)
1,H12-N1-C2-C3 -69°; C5-C6-C7-F8 62°; N1 on C2 equatorial; C7 on C6 axial,0.000
2,H12-N1-C2-C3 -41°; C5-C6-C7-F8 -177°; N1 on C2 axial; C7 on C6 equatorial,0.040
3,H12-N1-C2-C3 169°; C5-C6-C7-F8 -177°; N1 on C2 equatorial; C7 on C6 axial,0.142
4,H12-N1-C2-C3 -177°; C5-C6-C7-F8 172°,0.196
5,H12-N1-C2-C3 54°; C5-C6-C7-F8 64°,0.227

### N[C@H]1CCC[C@@H](C(F)(F)F)N1

conformer,shape,ΔE (eV)
1,H12-N1-C2-C3 -68°; C5-C6-C7-F8 57°; N1 on C2 equatorial; C7 on C6 equatorial,0.000
2,H12-N1-C2-C3 63°; C5-C6-C7-F8 57°; N1 on C2 equatorial; C7 on C6 equatorial,0.008
3,H12-N1-C2-C3 -55°; C5-C6-C7-F8 -53°; N1 on C2 equatorial; C7 on C6 equatorial,0.045
4,H12-N1-C2-C3 172°; C5-C6-C7-F8 56°; N1 on C2 equatorial; C7 on C6 equatorial,0.141
5,H12-N1-C2-C3 64°; C5-C6-C7-F8 -172°; N1 on C2 equatorial; C7 on C6 equatorial,0.222